Reaction enthalpies from bond strengths (calculated, gas phase, 298.15 K, bond dissociation enthalpies in kcal/mol, ±0.5 kcal/mol):

O=C(CCl)NCS + N → NCS + NC(=O)CCl; broken C-N in O=C(CCl)NCS 93.2, N-H in N 107.2; formed C-N in NCS 81.1, N-H in NC(=O)CCl 115.0; ΔH 200.4 - 196.1 = 4.3 kcal/mol